Tautomeric equilibria, computed (gas phase, 298.15 K, ±1.4 kJ/mol):

tautomer A: tautomer B; ΔH (A to B) (kJ/mol); ΔG (A to B) (kJ/mol)
C=C(O)CSCC: CCSCC(C)=O; -45; -47
CCSC=C(C)O: CCSCC(C)=O; -22; -24